Computed tautomers (isolated molecules, 298.15 K, from a machine-learned potential, ±2 kJ/mol):

| tautomer A | tautomer B | ΔH (A to B) (kJ/mol) | ΔG (A to B) (kJ/mol) | B at equilibrium (%) |
| --- | --- | --- | --- | --- |
| NCC1CCCC([N+](=O)[O-])O1 | NCC1CCCC(=[N+]([O-])O)O1 | 59 | 57 | <1 |
| O=CCSCC(F)(F)F | OC=CSCC(F)(F)F | 34 | 33 | <1 |
| CC(=O)Oc1ccnc(S(C)(=O)=O)c1 | C=C(O)Oc1ccnc(S(C)(=O)=O)c1 | 102 | 104 | <1 |
| N#CCOC(=O)NCF | N#CCOC(O)=NCF | 77 | 79 | <1 |
| C=CCNC=Cc1ccc(N)cc1 | C=CCN=CCc1ccc(N)cc1 | -4 | -6 | 93 |
| O=C(O)COP(=O)(O)OP(=O)(O)O | O=P(O)(O)OP(=O)(O)OC=C(O)O | 102 | 100 | <1 |
| O=C(Nc1cncnn1)NC1OCC2NCCCC21 | OC(=Nc1cncnn1)NC1OCC2NCCCC21 | 21 | 22 | <1 |
| O=C(Nc1cncnn1)NC1OCC2NCCCC21 | OC(=NC1OCC2NCCCC21)N=c1cncn[nH]1 | 73 | 75 | <1 |
| O=C(Nc1cncnn1)NC1OCC2NCCCC21 | OC(=NC1OCC2NCCCC21)Nc1cncnn1 | 71 | 70 | <1 |
| O=C(Nc1cncnn1)NC1OCC2NCCCC21 | O=C(N=c1cncn[nH]1)NC1OCC2NCCCC21 | 14 | 15 | <1 |